## Geometry (computed, gas phase, Å, at the energy minimum)

### CC(=O)c1[nH]c(/N=C/c2cnc(C)nc2[N+](=O)[O-])nc1F, C11H9FN6O3

Rotational constants (GHz): 0.737, 0.123, 0.107

30
CC(=O)c1[nH]c(/N=C/c2cnc(C)nc2[N+](=O)[O-])nc1F
N -0.2453 0.0849 0.4341
H -2.5255 0.3815 -0.6143
C -3.5833 0.7056 -4.9568
H -3.0897 0.6983 -5.9223
C -0.8045 0.1064 -1.8678
O 1.7666 0.5192 -3.1288
N 0.9124 -0.1923 -3.6400
C -2.5933 0.4827 -3.8642
H -4.0928 1.6546 -4.8018
H -4.3401 -0.0769 -4.9253
N 1.9177 -0.6398 1.3073
C 1.4502 -0.2286 3.4902
C -0.4828 0.0583 -3.2154
O 1.0955 -1.0785 -4.4498
C -2.1655 0.3496 -1.6337
H -0.5038 0.4654 3.0623
C 1.4214 -0.0538 4.9373
O 0.4110 0.3832 5.4618
H 2.4891 -0.2167 6.7618
H 1.1513 -0.4392 -1.0013
N -3.0473 0.5439 -2.6019
C 2.3719 -0.6756 2.5628
H 2.8763 -1.4832 5.5688
C 2.6530 -0.4259 5.7100
H 3.5118 0.1352 5.3430
N -1.3275 0.2275 -4.2084
N 0.3635 0.0937 2.7102
C 0.6808 -0.1598 1.4289
C 0.1401 -0.1118 -0.7730
F 3.5888 -1.1079 2.8264

### CC(=O)c1[nH]c(/N=C\c2cnc(C)nc2[N+](=O)[O-])nc1F, C11H9FN6O3

Rotational constants (GHz): 0.667, 0.189, 0.174

30
CC(=O)c1[nH]c(/N=C\c2cnc(C)nc2[N+](=O)[O-])nc1F
C 2.6514 0.6913 -4.2627
C 1.3765 1.1799 -0.9235
H -1.0102 -0.3552 3.5469
O -0.7170 2.1605 -1.0247
C 2.2117 0.4374 -0.0921
C 2.1678 0.2623 1.3789
N 1.2168 -0.0984 2.1507
N -1.0539 -0.5068 2.5520
F -2.4726 -1.2225 -0.5030
C -0.0409 -0.3997 1.6747
O 0.4805 2.4567 0.7660
H -4.5111 -2.3350 1.2286
C 3.2490 -0.1854 -0.7819
N 3.4093 -0.1248 -2.1035
N 0.2778 2.0010 -0.3532
H 2.9058 1.7131 -4.5415
H 3.1268 0.4154 1.8669
N -0.4396 -0.6580 0.4278
C -3.4747 -1.0040 2.5329
N 1.4988 1.2707 -2.2196
C 2.5156 0.5956 -2.7804
O -3.5310 -0.8585 3.7418
C -4.6648 -1.3597 1.6906
C -1.7457 -0.9184 0.5529
H 3.4266 0.0172 -4.6103
H -4.7882 -0.6375 0.8846
H 3.9775 -0.7737 -0.2368
H -5.5501 -1.3821 2.3174
H 1.7015 0.4516 -4.7358
C -2.1935 -0.8330 1.8557

### O=[N+]([O-])/C=N/Cc1cccs1, C6H6N2O2S

Rotational constants (GHz): 2.340, 0.443, 0.422

17
O=[N+]([O-])/C=N/Cc1cccs1
N 0.4388 0.8816 1.2377
C -0.5680 -1.5021 -2.5606
H 1.0789 -0.6497 2.5541
H -1.0308 -0.6033 1.6447
H -0.3165 -2.2523 -3.2906
H -1.8161 1.4026 -1.4905
O 3.2301 0.2000 3.0659
C -1.1845 -0.3005 -2.7619
C -0.8780 -0.2386 -0.4611
H -1.5018 0.0487 -3.7317
C -0.8411 0.2281 0.9589
O 2.8272 1.9603 1.8474
S -0.2020 -1.7543 -0.9091
C 1.2078 0.2896 2.0226
C -1.3595 0.4263 -1.5535
N 2.5329 0.8863 2.3254
H -1.6174 0.9774 1.1023

### O=[N+]([O-])/C=N\Cc1cccs1, C6H6N2O2S

Rotational constants (GHz): 2.524, 0.519, 0.456

17
O=[N+]([O-])/C=N\Cc1cccs1
H -0.0685 1.8449 0.2324
O 1.9866 -0.0232 -3.6108
C 1.2804 -1.2097 -1.7772
H -1.7012 -1.4087 -0.8443
H -0.9844 0.0775 -1.4902
N 0.3287 -1.5533 -1.0470
H -0.1171 2.2363 2.8440
H -0.9044 0.0746 4.1100
C -0.3653 1.1030 0.9574
O 0.9527 1.1035 -2.0629
C -0.7934 0.1983 3.0464
C -0.7617 -0.1571 0.6035
N 1.4088 0.0768 -2.5403
C -0.8515 -0.7316 -0.7758
C -0.3867 1.3091 2.3635
H 2.1288 -1.8439 -1.9973
S -1.1518 -1.0965 1.9884

### CP(C)[C@H]1C[C@H]1/C=C/c1ccco1, C11H15OP

Rotational constants (GHz): 1.528, 0.297, 0.274

28
CP(C)[C@H]1C[C@H]1/C=C/c1ccco1
P -2.1014 -0.6639 -0.9408
C 4.1771 -1.4937 -0.1369
H 4.3479 -2.4901 -0.4998
C -1.6783 0.5621 -2.2403
C -3.9134 -0.7798 -1.2172
H -1.7751 0.1003 -3.2224
H -4.3653 -1.3721 -0.4228
C 0.4293 0.0664 0.8978
C 2.8745 0.1120 0.5830
O 2.8841 -1.1783 0.1423
C 4.9925 -0.4410 0.1123
H -2.7765 1.3023 0.4274
H 6.0589 -0.4162 -0.0219
C -2.1181 0.4423 0.5015
H -0.6428 0.8751 -2.1114
H 1.6622 1.7247 1.3002
H 0.3928 -0.9586 0.5479
H -1.7671 -1.2028 1.9439
H -2.3244 1.4407 -2.1957
H -0.7455 1.6996 1.6827
H -4.1023 -1.2845 -2.1642
H -4.3842 0.2045 -1.2402
H -2.5233 0.2829 2.6879
C -1.9462 -0.1385 1.8788
C -0.8401 0.6952 1.2912
C 4.1443 0.6092 0.5830
H 4.4305 1.6025 0.8803
C 1.6098 0.6995 0.9534

### CP(C)[C@H]1C[C@H]1/C=C\c1ccco1, C11H15OP

Rotational constants (GHz): 1.360, 0.385, 0.349

28
CP(C)[C@H]1C[C@H]1/C=C\c1ccco1
P 1.8174 0.1447 1.3886
H -0.7863 -1.8410 -0.4565
H -1.1711 -0.8281 2.3920
C -0.3478 -1.5179 0.4787
H 3.9079 -1.0616 1.6690
H 0.6790 -2.4528 2.1932
H -2.7347 0.7503 1.5624
C 3.6095 -0.1650 1.1272
H 2.0593 2.4108 0.5479
H -2.0766 1.2207 -3.7452
H 3.8508 -0.2908 0.0702
H -4.2280 2.2702 -2.4295
C 0.6318 -2.4560 1.1125
H 1.9780 1.2572 -0.7982
O -3.3991 1.3732 -0.7635
C -1.2283 -0.6832 1.3208
C -2.2865 0.6134 -0.5219
C 1.5710 1.5075 0.1832
C -2.1006 0.2276 0.8585
C -1.5922 0.4448 -1.6883
H 0.5049 1.7099 0.0834
H 0.7940 -3.4161 0.6469
C 1.1497 -1.2300 0.4051
H -0.6594 -0.0764 -1.8019
C -3.4040 1.6734 -2.0858
H 4.1816 0.6743 1.5218
H 1.6039 -1.3935 -0.5680
C -2.3241 1.1344 -2.7025